## Computed vibrations (gas phase, harmonic)

### C#CC[C@@H](C)OC(=O)CSC, C8H12O2S

Vibrational wavenumbers, cm⁻¹: 30, 50, 68, 98, 112, 148, 166, 199, 208, 239, 266, 316, 344, 368, 419, 436, 596, 641, 655, 664, 711, 742, 806, 824, 870, 909, 916, 944, 989, 994, 1020, 1076, 1116, 1158, 1185, 1257, 1260, 1312, 1336, 1363, 1382, 1400, 1428, 1454, 1473, 1478, 1493, 1496, 1508, 1791, 2176, 3048, 3051, 3055, 3078, 3093, 3107, 3133, 3139, 3142, 3156, 3160, 3462
Zero-point energy: 5.053 eV
Entropy at 298.15 K (vibrations below 60 cm^-1 counted as 60): 477.2 J/(mol K)
Rotational constants (GHz): 1.224, 0.717, 0.553

### C#CC[C@@H](C)OC(=O)Cc1ccc(N)cc1, C13H15NO2

Vibrational wavenumbers, cm⁻¹: 14, 21, 25, 62, 83, 97, 139, 168, 195, 241, 263, 277, 310, 339, 348, 382, 396, 412, 416, 454, 478, 518, 524, 624, 641, 649, 655, 657, 713, 752, 812, 830, 851, 852, 872, 893, 911, 952, 964, 972, 978, 999, 1035, 1091, 1102, 1129, 1143, 1157, 1177, 1200, 1227, 1263, 1293, 1306, 1318, 1324, 1347, 1359, 1382, 1398, 1426, 1473, 1478, 1481, 1499, 1507, 1559, 1635, 1657, 1675, 1788, 2177, 3049, 3050, 3078, 3092, 3106, 3132, 3140, 3143, 3170, 3170, 3185, 3188, 3464, 3567, 3670
Zero-point energy: 6.915 eV
Entropy at 298.15 K (vibrations below 60 cm^-1 counted as 60): 534.8 J/(mol K)
Rotational constants (GHz): 0.810, 0.279, 0.248

### C#CCCC(=O)O[C@@H](C)CC, C9H14O2

Vibrational wavenumbers, cm⁻¹: 33, 39, 69, 82, 96, 125, 176, 206, 227, 244, 278, 328, 338, 407, 447, 491, 514, 593, 645, 652, 719, 777, 787, 850, 901, 961, 976, 986, 1015, 1045, 1057, 1087, 1155, 1158, 1195, 1214, 1217, 1306, 1316, 1322, 1337, 1386, 1408, 1416, 1421, 1424, 1470, 1485, 1486, 1498, 1506, 1510, 1517, 1787, 2178, 3039, 3042, 3045, 3063, 3071, 3072, 3087, 3100, 3117, 3119, 3124, 3128, 3139, 3464
Zero-point energy: 5.795 eV
Entropy at 298.15 K (vibrations below 60 cm^-1 counted as 60): 477.3 J/(mol K)
Rotational constants (GHz): 2.368, 0.443, 0.406

### C#CCCC(=O)O[C@@H](C)Cc1ccc(C#N)cc1, C15H15NO2

Vibrational wavenumbers, cm⁻¹: 25, 36, 37, 62, 67, 77, 97, 144, 153, 163, 196, 232, 235, 274, 290, 331, 347, 386, 406, 421, 440, 471, 516, 540, 550, 568, 594, 656, 665, 672, 695, 715, 751, 826, 841, 850, 853, 860, 890, 920, 949, 973, 986, 987, 1021, 1041, 1065, 1084, 1125, 1142, 1161, 1197, 1199, 1220, 1229, 1236, 1239, 1271, 1319, 1328, 1349, 1373, 1379, 1401, 1412, 1422, 1445, 1464, 1474, 1483, 1497, 1506, 1549, 1614, 1662, 1801, 2175, 2278, 3043, 3046, 3056, 3062, 3089, 3102, 3104, 3114, 3129, 3135, 3181, 3185, 3209, 3211, 3437
Zero-point energy: 7.192 eV
Entropy at 298.15 K (vibrations below 60 cm^-1 counted as 60): 568.1 J/(mol K)
Rotational constants (GHz): 0.583, 0.354, 0.250